**Reaction energies, calculated (gas phase, 298.15 K, ±0.7 kcal/mol)**

reaction: type | reaction enthalpy (kcal/mol) | Gibbs energy of reaction (kcal/mol)
CC(C)CNS(=O)(=O)CC#N + chlorine (ClCl) = CC(CCl)CNS(=O)(=O)CC#N + hydrogen chloride (Cl): chlorination of a saturated carbon | -28.1 | -27.1
CC(C)CNS(=O)(=O)CC#N + water (O) = CC(C)CNS(=O)(=O)CC(N)=O: addition of water to the C≡N bond | -22.3 | -10.4
CC(C)CNS(=O)(=O)CC#N + chlorine (ClCl) = CC(C)CNS(=O)(=O)C(Cl)C#N + hydrogen chloride (Cl): chlorination of a saturated carbon | -20.7 | -20.1
CC(C)CNS(=O)(=O)CC#N + methane (C) = hydrogen cyanide (C#N) + CCS(=O)(=O)NCC(C)C: exchange of groups with methane | 3.6 | 3.3